## Geometry, calculated (isolated molecules, Å, at the energy minimum)

### CC(C)(C)[C@@H](F)Cl, C5H10ClF

Rotational constants (GHz): 2.852, 1.722, 1.419

17
C5H10ClF
H 0.799 1.179 -1.654
C -1.376 -0.257 0.624
H -2.070 -0.639 -0.124
H -0.829 0.562 -1.937
Cl 1.271 -0.408 2.389
H -1.301 -0.990 1.426
H 0.660 -2.056 0.243
F 0.466 1.810 1.426
H -0.584 1.927 -0.843
H -0.073 -1.718 -1.328
H 1.923 0.807 0.512
C -0.165 0.982 -1.182
C 0.953 0.617 0.967
C 0.573 -1.315 -0.548
H -1.788 0.664 1.034
C -0.019 -0.009 -0.025
H 1.562 -1.155 -0.981

### CC(=O)O[C@@H]1C[N@@]1S(C)(=O)=O, C5H9NO4S

Rotational constants (GHz): 2.068, 0.624, 0.547

20
C5H9NO4S
O 0.726 -0.755 -1.316
C -1.496 1.013 1.856
H -1.772 0.055 2.285
H -1.783 1.077 0.810
C 2.136 -0.034 0.547
O 0.633 2.432 1.374
H 2.725 0.811 0.875
N 0.722 -0.088 0.989
O 0.689 0.869 3.284
C -0.832 -1.848 -2.695
C -0.569 -0.740 -1.726
H -1.850 -1.775 -3.059
H 2.615 -1.000 0.535
C 1.044 0.241 -0.390
H -0.682 -2.803 -2.193
H 0.857 1.253 -0.719
O -1.366 0.069 -1.334
H -1.916 1.833 2.432
S 0.246 1.185 1.966
H -0.126 -1.794 -3.520